## Computed tautomeric equilibria (gas phase, 298.15 K, from a machine-learned potential, ±3 kJ/mol)

tautomer A,tautomer B,ΔH (A to B) (kJ/mol),ΔG (A to B) (kJ/mol)
ON=CC1CCC(O)(O)N1,O=NCC1CCC(O)(O)N1,65.6,64.3
C=CC1C(F)N1C=NO,C=CC1C(F)N1CN=O,79.4,77.4
COC(=O)C1CCC(C#N)C(C(=O)O)C1,COC(=O)C1CCC(C#N)C(=C(O)O)C1,94.9,96.3
COC(=O)C1CCC(C#N)C(C(=O)O)C1,COC(O)=C1CCC(C#N)C(=C(O)O)C1,212.7,210.7
COC(=O)C1CCC(C#N)C(C(=O)O)C1,COC(O)=C1CCC(C#N)C(C(=O)O)C1,107.4,109.4
C=NC(=O)CC(N)=O,C=NC(O)=CC(=N)O,60.3,66.1
C=NC(=O)CC(N)=O,C=NC(O)=CC(N)=O,3.4,6.2
C=NC(=O)CC(N)=O,C=NC(=O)CC(=N)O,53.8,55.6
C=NC(=O)CC(N)=O,C=NC(=O)C=C(N)O,18.2,21.8
COc1cccc(C(=O)NCC=O)c1,COc1cccc(C(=O)NC=CO)c1,17.2,21.4
COc1cccc(C(=O)NCC=O)c1,COc1cccc(C(O)=NC=CO)c1,68.1,70.5
COc1cccc(C(=O)NCC=O)c1,COc1cccc(C(O)=NCC=O)c1,61.6,64.5
CC(=O)NCC(CCC#N)C(C)C,CC(O)=NCC(CCC#N)C(C)C,60.7,64.1
CC(=O)NCC(CCC#N)C(C)C,C=C(O)NCC(CCC#N)C(C)C,111.7,112.0
C=CC(NC(C)=O)OC(=O)CC(=O)O,C=CC(NC(=C)O)OC(O)=CC(=O)O,137.2,144.4
C=CC(NC(C)=O)OC(=O)CC(=O)O,C=CC(NC(=C)O)OC(=O)CC(=O)O,97.0,99.5
C=CC(NC(C)=O)OC(=O)CC(=O)O,C=CC(NC(C)=O)OC(O)=CC(=O)O,42.7,46.5
C=CC(NC(C)=O)OC(=O)CC(=O)O,C=CC(NC(=C)O)OC(=O)C=C(O)O,132.2,137.6
N#Cc1nc(C(N)=O)co1,N#Cc1nc(C(=N)O)co1,53.0,54.5